**Calculated reaction enthalpies from bond strengths (isolated molecules, 298.15 K, bond dissociation enthalpies in kJ/mol, machine-learned potential, ±2 kJ/mol)**

OC(CC1CC1)C(O)C1CC1 + chloromethane (CCl) → CC(O)C1CC1 + OC(Cl)CC1CC1; broken C-C in OC(CC1CC1)C(O)C1CC1 351.4, C-Cl in chloromethane (CCl) 349.7; formed C-C in CC(O)C1CC1 362.2, C-Cl in OC(Cl)CC1CC1 351.8; ΔH 701.1 - 714.0 = -12.9 kJ/mol